Heats of reaction, computed (gas phase, 298.15 K, ±0.6 kcal/mol):

reaction: ΔH (kcal/mol)
FC(F)(F)c1ccc(C2(Cl)C=CCOO2)cc1 + Cl ⇌ FC(F)(F)c1ccc(C2C=CCOO2)cc1 + ClCl: 30.1
FC(F)(F)c1ccc(C2OOCCC2Br)cc1 ⇌ FC(F)(F)c1ccc(C2C=CCOO2)cc1 + Br: 18.3
FC(F)(F)c1ccc(C2C=CCOO2)c(Cl)c1 + Cl ⇌ FC(F)(F)c1ccc(C2C=CCOO2)cc1 + ClCl: 28.6
FC(F)(F)c1ccc(C2OOCCC2Cl)cc1 ⇌ FC(F)(F)c1ccc(C2C=CCOO2)cc1 + Cl: 15.0
FCC1OOCCC1Cl ⇌ FCC1C=CCOO1 + Cl: 16.1
OC1COOC(CF)C1 ⇌ FCC1C=CCOO1 + O: 10.3
FC(Cl)C1C=CCOO1 + Cl ⇌ FCC1C=CCOO1 + ClCl: 29.0
FCC1CC(Br)COO1 ⇌ FCC1C=CCOO1 + Br: 17.7
N#CC1OOCCC1Br ⇌ N#CC1C=CCOO1 + Br: 17.0
N#CC1OOCCC1O ⇌ N#CC1C=CCOO1 + O: 12.2
NC(=O)C1C=CCOO1 ⇌ N#CC1C=CCOO1 + O: 24.2
N#CC1(Cl)C=CCOO1 + Cl ⇌ N#CC1C=CCOO1 + ClCl: 25.9
NC(=O)C1(Cl)C=CCOO1 + Cl ⇌ NC(=O)C1C=CCOO1 + ClCl: 28.0
NC(=O)C1CC(Br)COO1 ⇌ NC(=O)C1C=CCOO1 + Br: 17.4
NC(=O)C1C=CC(Cl)OO1 + Cl ⇌ NC(=O)C1C=CCOO1 + ClCl: 30.1
CC1C=CCOO1 + NC=O ⇌ NC(=O)C1C=CCOO1 + C: -7.6